Bond dissociation enthalpy by substituent (calculated, gas phase, 298.15 K, from a machine-learned potential, ±0.5 kcal/mol):

substituent	molecule	product	bond dissociation enthalpy (kcal/mol)
cyclopropyl	c1ccc2nc(C3CC3)ccc2c1	[c]1cccc2nc(C3CC3)ccc12 + [H]	112.7
tert-butyl	CC(C)(C)c1ccc2ccccc2n1	CC(C)(C)c1ccc2[c]cccc2n1 + [H]	112.7
methoxy	COc1ccc2ccccc2n1	COc1ccc2[c]cccc2n1 + [H]	112.8
H	c1ccc2ncccc2c1	[c]1cccc2ncccc12 + [H]	112.8
hydroxy	Oc1ccc2ccccc2n1	Oc1ccc2[c]cccc2n1 + [H]	112.9
mercapto	Sc1ccc2ccccc2n1	Sc1ccc2[c]cccc2n1 + [H]	112.9
methoxycarbonyl	COC(=O)c1ccc2ccccc2n1	COC(=O)c1ccc2[c]cccc2n1 + [H]	113.0
acetoxy	CC(=O)Oc1ccc2ccccc2n1	CC(=O)Oc1ccc2[c]cccc2n1 + [H]	113.0
bromo	Brc1ccc2ccccc2n1	Brc1ccc2[c]cccc2n1 + [H]	113.1
trifluoromethyl	FC(F)(F)c1ccc2ccccc2n1	FC(F)(F)c1ccc2[c]cccc2n1 + [H]	113.2
cyano	N#Cc1ccc2ccccc2n1	N#Cc1ccc2[c]cccc2n1 + [H]	113.3
methylsulfonyl	CS(=O)(=O)c1ccc2ccccc2n1	CS(=O)(=O)c1ccc2[c]cccc2n1 + [H]	113.3